# Acidities, calculated (gas phase, 298.15 K, machine-learned potential, ±0.6 kcal/mol)

## CN(c1cocn1)C1CNCC2OCCC21

ion formed: atom | deprotonation enthalpy (kcal/mol)
CN(c1cocn1)C1C[N-]CC2OCCC21: N | 382.5

## CN(c1nc2c(s1)C(Br)CN2)c1ccncc1C(N)=O

CN(c1nc2c(s1)C(Br)CN2)c1ccncc1C([NH-])=O: N | 344.5

## CN(c1nccc(CN)n1)c1nnc[nH]1

CN(c1nccc(CN)n1)c1nnc[n-]1: N | 340.4
CN(c1nccc(C[NH-])n1)c1nnc[nH]1: N | 372.5

## CN(c1ncn[nH]1)C1COC2COCCC2C1

CN(c1ncn[n-]1)C1COC2COCCC2C1: N | 341.0

## CN(c1ncno1)C1CC(C(O)c2ccncn2)N1

CN(c1ncno1)C1CC(C([O-])c2ccncn2)N1: O | 349.8
CN(c1ncno1)C1CC(C(O)c2ccncn2)[N-]1: N | 359.2